## Electron affinities of radicals, calculated (gas phase, 298.15 K, ±0.5 kcal/mol)

{"radical": "[O]B(O)C1C=CCC1", "anion": "[O-]B(O)C1C=CCC1", "electron_affinity_kcal_per_mol": 69.9}
{"radical": "[O]B(O)C1CCC=C1C1CO1", "anion": "[O-]B(O)C1CCC=C1C1CO1", "electron_affinity_kcal_per_mol": 71.2}
{"radical": "[O]C1=CCCC1", "anion": "[O-]C1=CCCC1", "electron_affinity_kcal_per_mol": 37.4}
{"radical": "[O]C1=CCCC1c1ccc(Cl)cc1", "anion": "[O-]C1=CCCC1c1ccc(Cl)cc1", "electron_affinity_kcal_per_mol": 47.5}
{"radical": "OC1CCC=C1[S]", "anion": "OC1CCC=C1[S-]", "electron_affinity_kcal_per_mol": 57.1}
{"radical": "[O]C1CCC=C1c1ccc(F)cc1", "anion": "[O-]C1CCC=C1c1ccc(F)cc1", "electron_affinity_kcal_per_mol": 54.4}